Conformers (calculated, gas phase, atoms numbered as in the SMILES, hydrogens last, ±0.4 kJ/mol):

**O=C(CC1CC1)NCc1ccc([N+](=O)[O-])cc1**

conformer: shape, energy above the lowest (kJ/mol)
1: O1-C2-C3-C4 154°; C2-C3-C4-C5 157°; O1-C2-N7-C8 -1°; C2-N7-C8-C9 -94°; N7-C8-C9-C10 63°, 0.00
2: O1-C2-C3-C4 -69°; C2-C3-C4-C5 -154°; O1-C2-N7-C8 5°; C2-N7-C8-C9 91°; N7-C8-C9-C10 -61°, 2.92
3: O1-C2-C3-C4 -61°; C2-C3-C4-C5 -156°; O1-C2-N7-C8 3°; C2-N7-C8-C9 94°; N7-C8-C9-C10 124°, 2.96
4: O1-C2-C3-C4 50°; C2-C3-C4-C5 155°; O1-C2-N7-C8 2°; C2-N7-C8-C9 92°; N7-C8-C9-C10 113°, 4.42
5: O1-C2-C3-C4 -45°; C2-C3-C4-C5 -156°; O1-C2-N7-C8 -4°; C2-N7-C8-C9 -89°; N7-C8-C9-C10 73°, 4.52

**O=C(CC1CCC1)NCCCl**

1: O1-C2-C3-C4 66°; C2-C3-C4-C5 68°; O1-C2-N8-C9 -9°; C2-N8-C9-C10 -75°; N8-C9-C10-Cl11 -63°, 0.00
2: O1-C2-C3-C4 -46°; C2-C3-C4-C5 -70°; O1-C2-N8-C9 -7°; C2-N8-C9-C10 -78°; N8-C9-C10-Cl11 -64°, 1.65
3: O1-C2-C3-C4 -60°; C2-C3-C4-C5 -69°; O1-C2-N8-C9 -6°; C2-N8-C9-C10 -80°; N8-C9-C10-Cl11 -63°, 1.76
4: O1-C2-C3-C4 75°; C2-C3-C4-C5 -56°; O1-C2-N8-C9 -6°; C2-N8-C9-C10 -77°; N8-C9-C10-Cl11 -64°, 2.16
5: O1-C2-C3-C4 -74°; C2-C3-C4-C5 -51°; O1-C2-N8-C9 -7°; C2-N8-C9-C10 -79°; N8-C9-C10-Cl11 -63°, 4.20